Heats of reaction (computed, isolated molecules, 298.15 K, ±2 kJ/mol)

reaction,ΔH (kJ/mol),ΔG (kJ/mol)
FC1CCNN1 = FC1=NNCC1 + [H][H] (hydrogen),82,46
FC1=NNCC1Cl + Cl (hydrogen chloride) = FC1=NNCC1 + ClCl (chlorine),111,109
FC(Cl)C1=NNCC1 + Cl (hydrogen chloride) = FCC1=NNCC1 + ClCl (chlorine),128,125
FCC1CCNN1 = FCC1=NNCC1 + [H][H] (hydrogen),54,17
O=[N+]([O-])c1cc(F)ccc1C1=NNCC1 + O (water) = Fc1ccc(C2=NNCC2)cc1 + O[N+](=O)[O-] (nitric acid),102,95
Fc1ccc(C2=NNC(Cl)C2)cc1 + Cl (hydrogen chloride) = Fc1ccc(C2=NNCC2)cc1 + ClCl (chlorine),142,139
N#CCC1CCNN1 = N#CCC1=NNCC1 + [H][H] (hydrogen),47,8
N#CC(Cl)C1=NNCC1 + Cl (hydrogen chloride) = N#CCC1=NNCC1 + ClCl (chlorine),96,94